**Reaction enthalpies from bond strengths, computed (isolated molecules, 298.15 K, bond dissociation enthalpies in kJ/mol, from a machine-learned potential, ±2 kJ/mol)**

CC(=O)Nc1cccc2cc(CN)[nH]c12 + O → CC(=O)NO + NCc1cc2ccccc2[nH]1
Broken: N-C in CC(=O)Nc1cccc2cc(CN)[nH]c12 469, O-H in O 496
Formed: N-O in CC(=O)NO 294, C-H in NCc1cc2ccccc2[nH]1 475
ΔH = 965 - 769 = 196 kJ/mol

C#CC=CCC1CO1 + [H][H] → C=CCC1CO1 + C#C
Broken: C-C in C#CC=CCC1CO1 582, H-H in [H][H] 435
Formed: C-H in C=CCC1CO1 465, C-H in C#C 557
ΔH = 1017 - 1022 = -5 kJ/mol